## Calculated bonds broken and formed (isolated molecules, 298.15 K, bond dissociation enthalpies in kJ/mol, from a machine-learned potential, ±3 kJ/mol)

NCc1cccc(C(=O)NCBr)c1 + hydrogen peroxide (OO) → hydroxylamine (NO) + O=C(NCBr)c1cccc(CO)c1
Broken: N-C in NCc1cccc(C(=O)NCBr)c1 308.9, O-O in hydrogen peroxide (OO) 209.5
Formed: N-O in hydroxylamine (NO) 265.9, C-O in O=C(NCBr)c1cccc(CO)c1 340.5
ΔH = 518.4 - 606.4 = -88.0 kJ/mol

NCc1cccc(C(=O)NCC2CC2)c1 + hydrogen sulfide (S) → NS + Cc1cccc(C(=O)NCC2CC2)c1
Broken: N-C in NCc1cccc(C(=O)NCC2CC2)c1 307.4, S-H in hydrogen sulfide (S) 380.5
Formed: N-S in NS 278.6, C-H in Cc1cccc(C(=O)NCC2CC2)c1 375.6
ΔH = 687.9 - 654.2 = 33.7 kJ/mol

NCc1cccc(C(=O)NCO)c1 + chlorine (ClCl) → NCc1cccc(C(=O)NC(O)Cl)c1 + hydrogen chloride (Cl)
Broken: C-H in NCc1cccc(C(=O)NCO)c1 385.9, Cl-Cl in chlorine (ClCl) 242.0
Formed: C-Cl in NCc1cccc(C(=O)NC(O)Cl)c1 325.3, H-Cl in hydrogen chloride (Cl) 431.1
ΔH = 627.9 - 756.4 = -128.5 kJ/mol

Nc1cccc(C(=O)NCCO)c1 + methane (C) → Cc1cccc(C(=O)NCCO)c1 + ammonia (N)
Broken: C-N in Nc1cccc(C(=O)NCCO)c1 439.5, C-H in methane (C) 438.0
Formed: C-C in Cc1cccc(C(=O)NCCO)c1 434.3, N-H in ammonia (N) 448.6
ΔH = 877.5 - 882.9 = -5.4 kJ/mol